**Calculated conformers of CC(=O)O/C=C/C=N\S (gas phase, atoms numbered as in the SMILES, hydrogens last, ±0.004 eV)**

| conformer | shape | energy above the lowest (eV) |
| --- | --- | --- |
| 1 | C1-C2-O4-C5 180°; C2-O4-C5-C6 180°; C5-C6-C7-N8 180°; C7-N8-S9-H16 180° | 0.000 |
| 2 | C1-C2-O4-C5 180°; C2-O4-C5-C6 179°; C5-C6-C7-N8 -1°; C7-N8-S9-H16 -179° | 0.114 |
| 3 | C1-C2-O4-C5 179°; C2-O4-C5-C6 -2°; C5-C6-C7-N8 179°; C7-N8-S9-H16 -180° | 0.139 |
| 4 | C1-C2-O4-C5 179°; C2-O4-C5-C6 -14°; C5-C6-C7-N8 -22°; C7-N8-S9-H16 -174° | 0.292 |
| 5 | C1-C2-O4-C5 1°; C2-O4-C5-C6 -176°; C5-C6-C7-N8 -179°; C7-N8-S9-H16 -180° | 0.303 |